Geometry and vibrations (calculated, isolated molecules, Å, at the energy minimum):

COCC(=O)Nc1cccc([N+](=O)[O-])c1, C9H10N2O4:

Vibrational wavenumbers, cm⁻¹: 31, 43, 58, 72, 80, 113, 170, 179, 226, 237, 258, 310, 341, 415, 435, 478, 522, 541, 556, 597, 664, 668, 692, 740, 752, 822, 845, 904, 914, 948, 1006, 1012, 1018, 1025, 1038, 1106, 1120, 1163, 1185, 1190, 1236, 1259, 1267, 1271, 1331, 1352, 1386, 1398, 1461, 1480, 1501, 1502, 1520, 1526, 1585, 1593, 1644, 1671, 1765, 3011, 3015, 3057, 3075, 3155, 3204, 3215, 3243, 3253, 3591
Zero-point energy: 5.210 eV
Entropy at 298.15 K (vibrations below 60 cm^-1 counted as 60): 501.7 J/(mol K)
Rotational constants (GHz): 1.147, 0.284, 0.228

25
COCC(=O)Nc1cccc([N+](=O)[O-])c1
H -0.856 -0.628 -0.482
C -2.969 0.530 -0.116
C 2.992 -0.523 0.118
H -4.775 -1.340 -0.427
N -0.584 0.192 0.039
C 2.658 1.519 1.275
O 5.078 -1.469 -0.133
C 1.639 -0.640 -0.141
H 4.595 0.589 0.996
H -3.922 -2.087 -1.797
C 1.290 1.439 1.037
N 3.886 -1.579 -0.376
O 3.384 -2.503 -1.000
H -3.394 1.316 -0.747
H -4.569 -0.438 -1.947
C -4.103 -1.157 -1.269
O -1.527 2.059 0.985
O -2.850 -0.682 -0.818
C 3.533 0.542 0.820
H 1.276 -1.494 -0.693
H 3.045 2.363 1.827
H -3.610 0.419 0.764
C 0.777 0.352 0.323
H 0.619 2.201 1.395
C -1.615 1.017 0.366

C[Si](C)(C)[C@H]1CC[C@H](C#N)C1, C9H17NSi:

Vibrational wavenumbers, cm⁻¹: 15, 47, 84, 113, 142, 148, 159, 170, 178, 200, 204, 212, 283, 298, 333, 438, 506, 569, 637, 676, 689, 698, 702, 735, 764, 776, 830, 837, 859, 861, 874, 917, 939, 958, 984, 1027, 1072, 1079, 1157, 1186, 1210, 1265, 1273, 1289, 1290, 1296, 1303, 1317, 1343, 1351, 1380, 1459, 1460, 1460, 1471, 1472, 1477, 1489, 1499, 1514, 2287, 3025, 3026, 3026, 3027, 3038, 3050, 3060, 3089, 3096, 3107, 3108, 3109, 3109, 3110, 3111, 3111, 3123
Zero-point energy: 6.545 eV
Entropy at 298.15 K (vibrations below 60 cm^-1 counted as 60): 492.8 J/(mol K)
Rotational constants (GHz): 1.661, 0.548, 0.525

28
C[Si](C)(C)[C@H]1CC[C@H](C#N)C1
C -0.290 -1.450 -2.230
H 1.690 -0.913 -3.023
C 0.595 2.306 1.595
H -0.546 -1.881 -0.156
H -2.284 -0.473 1.947
H 1.176 1.145 -1.910
H 1.969 0.335 -0.575
C -1.845 0.517 2.081
C 0.966 -0.678 2.128
C -0.251 0.261 -0.511
Si -0.136 0.608 1.331
N -1.460 -0.014 -4.086
H -0.396 -2.504 -2.485
H 1.969 -0.672 1.699
C -0.948 -0.661 -3.275
H -1.963 -1.087 -0.844
C 1.117 0.278 -1.254
C -0.875 -1.105 -0.852
C 1.176 -1.026 -2.070
H -0.888 1.032 -0.953
H -2.516 1.244 1.621
H 0.664 2.538 2.659
H -0.018 3.077 1.126
H 1.684 -1.806 -1.502
H 0.560 -1.685 2.015
H 1.599 2.376 1.175
H -1.816 0.723 3.152
H 1.067 -0.485 3.197

NCO/N=C\c1ncn[nH]1, C4H7N5O:

Vibrational wavenumbers, cm⁻¹: 48, 77, 137, 154, 219, 281, 310, 426, 507, 541, 639, 652, 714, 749, 779, 840, 895, 908, 911, 960, 979, 1005, 1055, 1138, 1174, 1213, 1287, 1302, 1310, 1318, 1399, 1405, 1415, 1495, 1504, 1547, 1677, 1685, 3092, 3156, 3216, 3277, 3534, 3627, 3672
Zero-point energy: 3.610 eV
Entropy at 298.15 K (vibrations below 60 cm^-1 counted as 60): 393.4 J/(mol K)
Rotational constants (GHz): 4.043, 0.696, 0.620

17
NCO/N=C\c1ncn[nH]1
H 1.378 -3.014 0.397
H 0.598 4.560 0.416
O -0.372 -1.000 0.270
H -0.656 -2.531 1.525
H -0.340 0.782 -2.396
C 0.406 3.504 0.349
N -0.457 -0.725 -1.089
C -0.275 0.516 -1.352
N 0.185 2.861 -0.822
C -0.558 -2.427 0.448
N 0.371 2.736 1.428
H -1.488 -2.696 -0.045
H 0.015 0.703 1.472
C 0.001 1.604 -0.434
H 0.588 -3.159 -1.038
N 0.110 1.527 0.906
N 0.495 -3.240 -0.036

CC(C)(C)CNc1cccc(CN)c1, C12H20N2:

Vibrational wavenumbers, cm⁻¹: 29, 33, 48, 90, 128, 134, 191, 213, 238, 242, 260, 271, 291, 323, 341, 344, 393, 416, 437, 462, 470, 532, 559, 613, 646, 711, 751, 783, 796, 867, 880, 886, 912, 942, 948, 956, 961, 964, 981, 990, 1011, 1051, 1080, 1095, 1102, 1142, 1156, 1185, 1208, 1226, 1252, 1290, 1298, 1329, 1336, 1360, 1371, 1387, 1393, 1405, 1406, 1434, 1468, 1486, 1490, 1492, 1499, 1501, 1511, 1520, 1522, 1527, 1549, 1641, 1656, 1666, 2952, 3024, 3026, 3032, 3046, 3052, 3096, 3100, 3101, 3103, 3104, 3109, 3119, 3167, 3176, 3185, 3196, 3488, 3571, 3606
Zero-point energy: 8.265 eV
Entropy at 298.15 K (vibrations below 60 cm^-1 counted as 60): 513.4 J/(mol K)
Rotational constants (GHz): 1.236, 0.315, 0.272

34
CC(C)(C)CNc1cccc(CN)c1
H -2.809 1.241 -2.850
C -1.521 -0.403 -0.576
H 3.346 1.109 -0.361
H -1.395 -4.063 -1.771
H 1.227 2.953 2.136
C -0.390 -1.174 -0.301
C 2.097 1.100 1.418
H 0.822 1.290 -0.310
H 2.067 -0.651 2.709
C 3.345 0.680 0.643
H 4.241 1.027 1.159
C -2.606 -0.939 -1.273
H 2.977 0.720 3.356
H 1.211 0.743 3.363
H -3.936 0.675 -0.826
H 2.120 3.121 0.620
H -1.571 0.626 -0.247
N 0.683 -0.684 0.435
H 3.432 -0.404 0.552
H -3.501 0.011 -3.634
H 2.991 2.932 2.144
H -0.032 1.092 1.220
C -0.359 -2.503 -0.751
C 0.827 0.740 0.643
H 1.547 -1.152 0.215
C -1.434 -3.034 -1.441
C -2.563 -2.261 -1.702
C 2.108 2.617 1.588
C 2.088 0.435 2.792
H -3.405 -2.683 -2.236
H -4.686 -0.662 -1.677
N -3.647 0.672 -2.881
H 0.509 -3.113 -0.538
C -3.780 -0.058 -1.617